## Proton affinities, calculated (gas phase, 298.15 K, ±0.5 kcal/mol)

### O=C(O)c1cnccc1-c1ccccc1

{"ion_formed": "O=C(O)c1c[nH+]ccc1-c1ccccc1", "atom": "N", "proton_affinity_kcal_per_mol": 223.9}
{"ion_formed": "OC(=[OH+])c1cnccc1-c1ccccc1", "atom": "O", "proton_affinity_kcal_per_mol": 204.0}

### O=C(O)c1cnccc1Br

{"ion_formed": "O=C(O)c1c[nH+]ccc1Br", "atom": "N", "proton_affinity_kcal_per_mol": 216.2}
{"ion_formed": "OC(=[OH+])c1cnccc1Br", "atom": "O", "proton_affinity_kcal_per_mol": 196.5}

### O=C(O)c1cnccc1Cc1ccccc1

{"ion_formed": "O=C(O)c1c[nH+]ccc1Cc1ccccc1", "atom": "N", "proton_affinity_kcal_per_mol": 224.2}
{"ion_formed": "OC(=[OH+])c1cnccc1Cc1ccccc1", "atom": "O", "proton_affinity_kcal_per_mol": 202.9}

### O=C(O)c1cnccc1F

{"ion_formed": "O=C(O)c1c[nH+]ccc1F", "atom": "N", "proton_affinity_kcal_per_mol": 215.2}
{"ion_formed": "OC(=[OH+])c1cnccc1F", "atom": "O", "proton_affinity_kcal_per_mol": 194.1}

### O=C(O)c1cnccc1O

{"ion_formed": "O=C(O)c1c[nH+]ccc1O", "atom": "N", "proton_affinity_kcal_per_mol": 222.6}
{"ion_formed": "OC(=[OH+])c1cnccc1O", "atom": "O", "proton_affinity_kcal_per_mol": 194.5}
{"ion_formed": "O=C([OH2+])c1cnccc1O", "atom": "O", "proton_affinity_kcal_per_mol": 172.1}

### O=C(O)c1cnccc1S

{"ion_formed": "O=C(O)c1c[nH+]ccc1S", "atom": "N", "proton_affinity_kcal_per_mol": 222.1}
{"ion_formed": "OC(=[OH+])c1cnccc1S", "atom": "O", "proton_affinity_kcal_per_mol": 195.2}
{"ion_formed": "O=C(O)c1cnccc1[SH2+]", "atom": "S", "proton_affinity_kcal_per_mol": 176.5}